## Conformers (calculated, isolated molecules, atoms numbered as in the SMILES, hydrogens last, ±0.1 kcal/mol)

### C=C(C)CCO

| conformer | shape | relative energy (kcal/mol) |
| --- | --- | --- |
| 1 | C1-C2-C4-C5 -101°; C2-C4-C5-O6 62°; C4-C5-O6-H16 -46° | 0.00 |
| 2 | C1-C2-C4-C5 14°; C2-C4-C5-O6 65°; C4-C5-O6-H16 -52° | 0.92 |
| 3 | C1-C2-C4-C5 112°; C2-C4-C5-O6 179°; C4-C5-O6-H16 62° | 1.83 |
| 4 | C1-C2-C4-C5 -110°; C2-C4-C5-O6 -179°; C4-C5-O6-H16 -179° | 1.90 |
| 5 | C1-C2-C4-C5 -98°; C2-C4-C5-O6 -66°; C4-C5-O6-H16 -180° | 2.07 |

### O/N=C(\B(O)O)c1ccc2ccccc2c1

| conformer | shape | relative energy (kcal/mol) |
| --- | --- | --- |
| 1 | H17-O1-N2-C3 3°; N2-C3-B4-O5 -16°; C3-B4-O5-H18 176°; C3-B4-O6-H19 1°; N2-C3-C7-C8 -36°; hydrogen bond O1-H···O5 1.82 Å | 0.00 |
| 2 | H17-O1-N2-C3 -15°; N2-C3-B4-O5 134°; C3-B4-O5-H18 178°; C3-B4-O6-H19 -3°; N2-C3-C7-C8 -148° | 5.71 |
| 3 | H17-O1-N2-C3 -1°; N2-C3-B4-O5 -172°; C3-B4-O5-H18 178°; C3-B4-O6-H19 -178°; N2-C3-C7-C8 -139°; hydrogen bond O1-H···O6 1.79 Å | 5.72 |

### O=C(O)[C@H](CCO)NCl

| conformer | shape | relative energy (kcal/mol) |
| --- | --- | --- |
| 1 | O1-C2-O3-H10 -1°; O1-C2-C4-C5 93°; C2-C4-C5-C6 176°; C4-C5-C6-O7 73°; C5-C6-O7-H16 -53° | 0.00 |
| 2 | O1-C2-O3-H10 1°; O1-C2-C4-C5 151°; C2-C4-C5-C6 -173°; C4-C5-C6-O7 -50°; C5-C6-O7-H16 83° | 1.71 |
| 3 | O1-C2-O3-H10 1°; O1-C2-C4-C5 78°; C2-C4-C5-C6 64°; C4-C5-C6-O7 61°; C5-C6-O7-H16 -174° | 2.24 |
| 4 | O1-C2-O3-H10 1°; O1-C2-C4-C5 -4°; C2-C4-C5-C6 86°; C4-C5-C6-O7 -50°; C5-C6-O7-H16 -44°; hydrogen bond O7-H···O1 2.17 Å | 2.43 |
| 5 | O1-C2-O3-H10 0°; O1-C2-C4-C5 91°; C2-C4-C5-C6 172°; C4-C5-C6-O7 179°; C5-C6-O7-H16 67° | 2.81 |

### Cc1cccc2cncc(/C=C/c3nncc4ncnnc34)c12

| conformer | shape | relative energy (kcal/mol) |
| --- | --- | --- |
| 1 | C9-C10-C11-C12 -42°; C11-C12-C13-N14 3° | 0.00 |
| 2 | C9-C10-C11-C12 43°; C11-C12-C13-N14 173° | 0.91 |

### Cc1cccc2cncc(/C=C\c3nncc4ncnnc34)c12

| conformer | shape | relative energy (kcal/mol) |
| --- | --- | --- |
| 1 | C9-C10-C11-C12 54°; C11-C12-C13-N14 -136° | 0.00 |
| 2 | C9-C10-C11-C12 -67°; C11-C12-C13-N14 -36° | 1.51 |

### S[C@H](Br)CCc1cccs1

| conformer | shape | relative energy (kcal/mol) |
| --- | --- | --- |
| 1 | H11-S1-C2-Br3 72°; S1-C2-C4-C5 -172°; C2-C4-C5-C6 57°; C4-C5-C6-C7 -103° | 0.00 |
| 2 | H11-S1-C2-Br3 67°; S1-C2-C4-C5 -60°; C2-C4-C5-C6 -56°; C4-C5-C6-C7 109° | 0.41 |
| 3 | H11-S1-C2-Br3 -63°; S1-C2-C4-C5 -174°; C2-C4-C5-C6 58°; C4-C5-C6-C7 74° | 0.75 |
| 4 | H11-S1-C2-Br3 -178°; S1-C2-C4-C5 -177°; C2-C4-C5-C6 56°; C4-C5-C6-C7 -107° | 1.21 |
| 5 | H11-S1-C2-Br3 72°; S1-C2-C4-C5 -172°; C2-C4-C5-C6 177°; C4-C5-C6-C7 108° | 1.57 |